**Computed bonds broken and formed (isolated molecules, 298.15 K, bond dissociation enthalpies in kJ/mol, ±1.7 kJ/mol)**

CCF + CCl (chloromethane) → CC (ethane) + FCCl; broken C-C in CCF 388.2, C-Cl in CCl (chloromethane) 349.7; formed C-C in CC (ethane) 376.5, C-Cl in FCCl 355.1; ΔH 737.9 - 731.6 = 6.3 kJ/mol

CCN(C)C + C (methane) → CCN(C)CC + [H][H] (hydrogen); broken C-H in CCN(C)C 386.1, C-H in C (methane) 438.0; formed C-C in CCN(C)CC 338.3, H-H in [H][H] (hydrogen) 435.4; ΔH 824.1 - 773.7 = 50.4 kJ/mol